Conformers (calculated, gas phase, atoms numbered as in the SMILES, hydrogens last, ±0.1 kcal/mol):

**CSCN(C)[C@@H]1CNC[C@H](/C(=N\O)C(=O)O)C1**

conformer  shape                                                                                                                                                                              relative energy (kcal/mol)
1          C1-S2-C3-N4 -96°; S2-C3-N4-C5 -66°; C3-N4-C6-C7 -179°; C9-C10-C11-N12 119°; C11-N12-O13-H33 -180°; N4 on C6 equatorial; C11 on C10 equatorial; hydrogen bond O16-H···N12 1.99 Å    0.00
2          C1-S2-C3-N4 94°; S2-C3-N4-C5 -61°; C3-N4-C6-C7 -88°; C9-C10-C11-N12 117°; C11-N12-O13-H33 180°; N4 on C6 equatorial; C11 on C10 equatorial; hydrogen bond O16-H···N12 1.98 Å       0.39
3          C1-S2-C3-N4 -64°; S2-C3-N4-C5 -73°; C3-N4-C6-C7 -164°; C9-C10-C11-N12 -63°; C11-N12-O13-H33 180°; N4 on C6 equatorial; C11 on C10 equatorial; hydrogen bond O16-H···N12 1.99 Å     0.63
4          C1-S2-C3-N4 -102°; S2-C3-N4-C5 -170°; C3-N4-C6-C7 -163°; C9-C10-C11-N12 117°; C11-N12-O13-H33 -180°; N4 on C6 equatorial; C11 on C10 equatorial; hydrogen bond O16-H···N12 1.98 Å  1.98
5          C1-S2-C3-N4 -163°; S2-C3-N4-C5 79°; C3-N4-C6-C7 -71°; C9-C10-C11-N12 -63°; C11-N12-O13-H33 -179°; N4 on C6 equatorial; C11 on C10 equatorial; hydrogen bond O16-H···N12 1.99 Å     3.60

**CSCN(C)c1ccccc1**

conformer  shape                                                  relative energy (kcal/mol)
1          C1-S2-C3-N4 77°; S2-C3-N4-C5 62°; C3-N4-C6-C7 -50°     0.00
2          C1-S2-C3-N4 64°; S2-C3-N4-C5 78°; C3-N4-C6-C7 44°      0.78
3          C1-S2-C3-N4 -59°; S2-C3-N4-C5 112°; C3-N4-C6-C7 -163°  1.39
4          C1-S2-C3-N4 -172°; S2-C3-N4-C5 77°; C3-N4-C6-C7 -9°    1.81
5          C1-S2-C3-N4 64°; S2-C3-N4-C5 67°; C3-N4-C6-C7 164°     2.20

**CSCN(C)c1csc(S(=O)(=O)[C@@H](CN)OC(=O)c2nnns2)n1**

conformer  shape                                                                                                                           relative energy (kcal/mol)
1          C1-S2-C3-N4 63°; S2-C3-N4-C5 -96°; C3-N4-C6-C7 5°; S8-C9-S10-O11 -130°; C9-S10-C13-C14 -159°; hydrogen bond N15-H···O12 2.29 Å  0.00
2          C1-S2-C3-N4 110°; S2-C3-N4-C5 70°; C3-N4-C6-C7 149°; S8-C9-S10-O11 -4°; C9-S10-C13-C14 -49°                                     0.45
3          C1-S2-C3-N4 -76°; S2-C3-N4-C5 -62°; C3-N4-C6-C7 -148°; S8-C9-S10-O11 123°; C9-S10-C13-C14 73°                                   1.43
4          C1-S2-C3-N4 176°; S2-C3-N4-C5 73°; C3-N4-C6-C7 153°; S8-C9-S10-O11 123°; C9-S10-C13-C14 83°                                     1.59
5          C1-S2-C3-N4 62°; S2-C3-N4-C5 77°; C3-N4-C6-C7 13°; S8-C9-S10-O11 2°; C9-S10-C13-C14 -65°                                        2.95

**CSCN(C)c1nc2c([nH]1)SCCC2**

conformer  shape                                                  relative energy (kcal/mol)
1          C1-S2-C3-N4 -59°; S2-C3-N4-C5 145°; C3-N4-C6-N7 -144°  0.00
2          C1-S2-C3-N4 70°; S2-C3-N4-C5 57°; C3-N4-C6-N7 -24°     0.29
3          C1-S2-C3-N4 68°; S2-C3-N4-C5 57°; C3-N4-C6-N7 -25°     0.29
4          C1-S2-C3-N4 66°; S2-C3-N4-C5 76°; C3-N4-C6-N7 21°      1.25